Reaction enthalpies from bond strengths (calculated, isolated molecules, 298.15 K, bond dissociation enthalpies in kcal/mol, ±0.5 kcal/mol)

COCC=CNC(C)=O + CCl -> CNC(C)=O + COCC=CCl: ΔH 6.5 kcal/mol
  broken: N-C in COCC=CNC(C)=O 112.4, C-Cl in CCl 83.6
  formed: N-C in CNC(C)=O 94.3, C-Cl in COCC=CCl 95.2